# Conformers, computed (gas phase, atoms numbered as in the SMILES, hydrogens last, machine-learned potential, ±0.4 kJ/mol)

## C#CC/N=C/C=C\c1ccc(F)cc1

conformer: shape | energy above the lowest (kJ/mol)
1: C2-C3-N4-C5 -2°; N4-C5-C6-C7 -173°; C6-C7-C8-C9 40° | 0.0
2: C2-C3-N4-C5 -116°; N4-C5-C6-C7 -173°; C6-C7-C8-C9 -140° | 7.9
3: C2-C3-N4-C5 -118°; N4-C5-C6-C7 -174°; C6-C7-C8-C9 -140° | 7.9
4: C2-C3-N4-C5 -117°; N4-C5-C6-C7 174°; C6-C7-C8-C9 -41° | 8.4
5: C2-C3-N4-C5 122°; N4-C5-C6-C7 -172°; C6-C7-C8-C9 -143° | 8.5

## C#CC/N=C/C=C\c1ccncc1

1: C2-C3-N4-C5 116°; N4-C5-C6-C7 174°; C6-C7-C8-C9 141° | 0.0
2: C2-C3-N4-C5 118°; N4-C5-C6-C7 175°; C6-C7-C8-C9 140° | 0.0
3: C2-C3-N4-C5 -113°; N4-C5-C6-C7 -33°; C6-C7-C8-C9 146° | 16.5

## C#C/N=C/C=C

1: N3-C4-C5-C6 180° | 0.0
2: N3-C4-C5-C6 0° | 11.0

11
C#C/N=C/C=C conformer 1, 0.0 kJ/mol
C -1.2190 0.1048 3.1423
C -0.5720 -0.1661 2.1584
N 0.2071 -0.5412 1.1304
C 0.0075 -0.0004 -0.0195
C 0.8220 -0.3721 -1.1579
C 0.6326 0.1766 -2.3636
H -1.7928 0.3490 3.9998
H -0.7734 0.7465 -0.1736
H 1.5886 -1.1146 -0.9824
H -0.1395 0.9178 -2.5215
H 1.2389 -0.1004 -3.2124

11
C#C/N=C/C=C conformer 2, 11.0 kJ/mol
C 2.5013 0.7816 -1.9136
C 1.6568 0.4256 -1.1259
N 0.8032 -0.0222 -0.1932
C -0.4424 0.2775 -0.3019
C -1.4255 -0.1772 0.6783
C -1.1126 -0.9247 1.7422
H 3.2305 1.1010 -2.6140
H -0.8004 0.8831 -1.1343
H -2.4494 0.1230 0.5022
H -1.8713 -1.2402 2.4421
H -0.0902 -1.2275 1.9180